# Conformers (calculated, isolated molecules, atoms numbered as in the SMILES, hydrogens last, ±0.4 kJ/mol)

## O=C[C@@H](/C=C/c1cccs1)c1cccs1

conformer	shape	relative energy (kJ/mol)
1	O1-C2-C3-C4 2°; C2-C3-C4-C5 142°; C4-C5-C6-C7 179°; C2-C3-C11-C12 118°	0.00
2	O1-C2-C3-C4 -1°; C2-C3-C4-C5 134°; C4-C5-C6-C7 179°; C2-C3-C11-C12 -50°	0.11
3	O1-C2-C3-C4 119°; C2-C3-C4-C5 -111°; C4-C5-C6-C7 -178°; C2-C3-C11-C12 89°	1.65
4	O1-C2-C3-C4 -10°; C2-C3-C4-C5 -127°; C4-C5-C6-C7 180°; C2-C3-C11-C12 -46°	1.71
5	O1-C2-C3-C4 101°; C2-C3-C4-C5 123°; C4-C5-C6-C7 -176°; C2-C3-C11-C12 -56°	1.82

## O=C[C@@H](/C=C\c1cccs1)c1cccs1

conformer	shape	relative energy (kJ/mol)
1	O1-C2-C3-C4 115°; C2-C3-C4-C5 -98°; C4-C5-C6-C7 32°; C2-C3-C11-C12 35°	0.00
2	O1-C2-C3-C4 -2°; C2-C3-C4-C5 -150°; C4-C5-C6-C7 -28°; C2-C3-C11-C12 -103°	0.24
3	O1-C2-C3-C4 -1°; C2-C3-C4-C5 -150°; C4-C5-C6-C7 -25°; C2-C3-C11-C12 80°	0.56
4	O1-C2-C3-C4 128°; C2-C3-C4-C5 -151°; C4-C5-C6-C7 -23°; C2-C3-C11-C12 62°	1.40
5	O1-C2-C3-C4 15°; C2-C3-C4-C5 -99°; C4-C5-C6-C7 44°; C2-C3-C11-C12 115°	4.44

## CS(=O)(=O)N[C@@H](S)C(=O)O

conformer	shape	relative energy (kJ/mol)
1	C1-S2-N5-C6 113°; S2-N5-C6-S7 174°; N5-C6-S7-H16 61°; N5-C6-C8-O9 -29°; C6-C8-O10-H17 177°	0.00
2	C1-S2-N5-C6 -98°; S2-N5-C6-S7 102°; N5-C6-S7-H16 -168°; N5-C6-C8-O9 -7°; C6-C8-O10-H17 179°	1.10
3	C1-S2-N5-C6 105°; S2-N5-C6-S7 77°; N5-C6-S7-H16 -68°; N5-C6-C8-O9 -28°; C6-C8-O10-H17 176°	5.27
4	C1-S2-N5-C6 70°; S2-N5-C6-S7 149°; N5-C6-S7-H16 69°; N5-C6-C8-O9 -30°; C6-C8-O10-H17 176°	6.35
5	C1-S2-N5-C6 113°; S2-N5-C6-S7 174°; N5-C6-S7-H16 -150°; N5-C6-C8-O9 -20°; C6-C8-O10-H17 178°	7.54